Relaxed molecules, calculated positions (Å). Atoms in the order of the SMILES, hydrogens last

atom x y z
O1 -0.252 2.689 2.919
C2 -0.542 2.266 1.840
O3 -1.296 2.980 0.965
C4 -1.456 2.257 -0.261
C5 -1.181 0.803 0.094
O6 -0.746 0.159 -1.081
C7 -0.646 -1.204 -1.072
C8 -0.252 -1.780 -2.280
C9 -0.118 -3.155 -2.376
C10 -0.375 -3.970 -1.274
C11 -0.766 -3.389 -0.078
C12 -0.903 -2.005 0.036
C13 -0.151 0.932 1.225
C14 1.275 0.962 0.713
C15 1.938 2.244 0.289
C16 2.379 1.543 1.545
H17 -0.726 2.604 -0.990
H18 -2.462 2.434 -0.627
H19 -2.093 0.326 0.465
H20 -0.060 -1.134 -3.123
H21 0.186 -3.594 -3.315
H22 -0.269 -5.042 -1.351
H23 -0.967 -4.007 0.786
H24 -1.204 -1.579 0.980
H25 -0.251 0.162 1.988
H26 1.530 0.088 0.130
H27 2.584 2.210 -0.575
H28 1.391 3.169 0.411
H29 2.106 2.000 2.484
H30 3.328 1.031 1.534

Bonds of each atom but hydrogen, with their lengths:
O1: C2 1.195
C2: O1 1.195, O3 1.358, C13 1.520
O3: C2 1.358, C4 1.432
C4: O3 1.432, C5 1.522, H17 1.088, H18 1.085
C5: C4 1.522, O6 1.409, C13 1.535, H19 1.094
O6: C5 1.409, C7 1.367
C7: O6 1.367, C8 1.395, C12 1.391
C8: C7 1.395, C9 1.385, H20 1.079
C9: C8 1.385, C10 1.395, H21 1.080
C10: C9 1.395, C11 1.386, H22 1.080
C11: C10 1.386, C12 1.395, H23 1.081
C12: C7 1.391, C11 1.395, H24 1.079
C13: C2 1.520, C5 1.535, C14 1.515, H25 1.089
C14: C13 1.515, C15 1.504, C16 1.500, H26 1.081
C15: C14 1.504, C16 1.504, H27 1.079, H28 1.082
C16: C14 1.500, C15 1.504, H29 1.079, H30 1.078

Double bond: O1=C2
Aromatic bonds: C7:C8, C7:C12, C8:C9, C9:C10, C10:C11, C11:C12

SMILES: O=C1OC[C@@H](Oc2ccccc2)[C@H]1C1CC1


atom x y z
C1 1.839 1.644 -2.914
C2 0.431 1.739 -2.332
C3 0.334 1.100 -0.985
C4 -0.472 0.073 -0.697
C5 -0.609 -0.593 0.604
C6 -1.669 -1.482 0.804
C7 -1.849 -2.119 2.026
C8 -0.973 -1.885 3.078
C9 0.085 -1.008 2.871
Br10 1.295 -0.679 4.287
C11 0.281 -0.367 1.661
H12 2.136 0.603 -3.038
H13 1.894 2.132 -3.886
H14 2.565 2.122 -2.258
H15 -0.287 1.272 -3.008
H16 0.152 2.793 -2.250
H17 0.976 1.514 -0.211
H18 -1.118 -0.310 -1.482
H19 -2.359 -1.669 -0.007
H20 -2.676 -2.801 2.163
H21 -1.101 -2.372 4.033
H22 1.126 0.295 1.541

Bonds of each atom but hydrogen, with their lengths:
C1: C2 1.527, H12 1.090, H13 1.089, H14 1.089
C2: C1 1.527, C3 1.494, H15 1.091, H16 1.093
C3: C2 1.494, C4 1.337, H17 1.087
C4: C3 1.337, C5 1.468, H18 1.086
C5: C4 1.468, C6 1.398, C11 1.400
C6: C5 1.398, C7 1.390, H19 1.081
C7: C6 1.390, C8 1.389, H20 1.081
C8: C7 1.389, C9 1.390, H21 1.080
C9: C8 1.390, Br10 1.891, C11 1.383
Br10: C9 1.891
C11: C5 1.400, C9 1.383, H22 1.080

Double bond: C3=C4
Aromatic bonds: C5:C6, C5:C11, C6:C7, C7:C8, C8:C9, C9:C11

SMILES: CC/C=C/c1cccc(Br)c1